**Conformers, computed (gas phase, atoms numbered as in the SMILES, hydrogens last, ±0.1 kcal/mol)**

COC(=O)c1cccc(CC[C@@]2(F)SC[C@@]2(C(N)=O)C(=O)O)n1:

conformer  shape                                                                                                                               energy above the lowest (kcal/mol)
1          C1-O2-C3-O4 1°; O2-C3-C5-C6 -1°; C8-C9-C10-C11 -126°; C9-C10-C11-C12 -142°; C10-C11-C12-F13 -173°; hydrogen bond O22-H···O4 1.85 Å  0.00
2          C1-O2-C3-O4 1°; O2-C3-C5-C6 3°; C8-C9-C10-C11 82°; C9-C10-C11-C12 134°; C10-C11-C12-F13 46°; hydrogen bond O22-H···O4 1.92 Å        3.20
3          C1-O2-C3-O4 2°; O2-C3-C5-C6 -173°; C8-C9-C10-C11 -86°; C9-C10-C11-C12 -83°; C10-C11-C12-F13 -165°                                   5.06
4          C1-O2-C3-O4 2°; O2-C3-C5-C6 15°; C8-C9-C10-C11 75°; C9-C10-C11-C12 72°; C10-C11-C12-F13 47°; hydrogen bond N18-H···O4 2.04 Å        5.18
5          C1-O2-C3-O4 0°; O2-C3-C5-C6 -6°; C8-C9-C10-C11 180°; C9-C10-C11-C12 -92°; C10-C11-C12-F13 -178°; hydrogen bond N18-H···O4 2.23 Å    5.78

CN(C)/C=C\Cc1ccccc1:

conformer  shape                                                  energy above the lowest (kcal/mol)
1          C1-N2-C4-C5 15°; C4-C5-C6-C7 86°; C5-C6-C7-C8 -24°     0.00
2          C1-N2-C4-C5 148°; C4-C5-C6-C7 94°; C5-C6-C7-C8 158°    0.06
3          C1-N2-C4-C5 -67°; C4-C5-C6-C7 110°; C5-C6-C7-C8 -17°   0.27
4          C1-N2-C4-C5 -69°; C4-C5-C6-C7 -136°; C5-C6-C7-C8 -99°  0.34
5          C1-N2-C4-C5 150°; C4-C5-C6-C7 -79°; C5-C6-C7-C8 169°   1.29